Reaction enthalpies from bond strengths (calculated, isolated molecules, 298.15 K, bond dissociation enthalpies in kJ/mol, ±2 kJ/mol)

CSCC(=O)CCl + [H][H] → O=CCCl + CSC; broken C-C in CSCC(=O)CCl 320.9, H-H in [H][H] 435.4; formed C-H in O=CCCl 373.4, C-H in CSC 391.1; ΔH 756.3 - 764.5 = -8.2 kJ/mol

C=CCC(C#N)CCC + N → CCCN + C=CCCC#N; broken C-C in C=CCC(C#N)CCC 345.7, N-H in N 448.6; formed C-N in CCCN 357.3, C-H in C=CCCC#N 390.5; ΔH 794.3 - 747.8 = 46.5 kJ/mol

FC(F)c1nnno1 + ClCl → Cl + FC(F)(Cl)c1nnno1; broken H-C in FC(F)c1nnno1 405.9, Cl-Cl in ClCl 242.0; formed H-Cl in Cl 431.1, C-Cl in FC(F)(Cl)c1nnno1 323.1; ΔH 647.9 - 754.2 = -106.3 kJ/mol

C#CCc1ccc(F)s1 + Br → Fc1ccc(Br)s1 + C#CC; broken C-C in C#CCc1ccc(F)s1 398.7, Br-H in Br 364.7; formed C-Br in Fc1ccc(Br)s1 348.7, C-H in C#CC 382.9; ΔH 763.4 - 731.6 = 31.8 kJ/mol